A molecule relaxed and distorted: calculated positions (Å); atoms in the order of the SMILES, hydrogens last

O=C(/C=C\c1ccc(Cl)cc1)CCl

Relaxed:
atom  x (Å)   y (Å)   z (Å)
O1    -1.135  -2.037  0.756
C2    -2.039  -1.334  0.349
C3    -1.925  0.047   -0.143
C4    -0.856  0.856   -0.322
C5    0.591   0.728   -0.164
C6    1.283   -0.422  0.242
C7    2.667   -0.415  0.341
C8    3.376   0.740   0.039
Cl9   5.100   0.739   0.163
C10   2.721   1.895   -0.365
C11   1.340   1.878   -0.463
C12   -3.456  -1.887  0.382
Cl13  -4.180  -1.870  -1.246
H14   -2.880  0.488   -0.398
H15   -1.130  1.845   -0.679
H16   0.733   -1.316  0.481
H17   3.197   -1.303  0.651
H18   3.286   2.785   -0.598
H19   0.825   2.775   -0.781
H20   -3.428  -2.913  0.730
H21   -4.092  -1.281  1.024

5.870 eV higher:
atom  x (Å)   y (Å)   z (Å)
O1    -1.037  -2.027  0.631
C2    -1.922  -1.401  0.386
C3    -1.919  -0.035  -0.334
C4    -0.884  0.813   -0.219
C5    0.617   0.767   -0.063
C6    1.337   -0.386  0.428
C7    2.675   -0.534  0.348
C8    3.459   0.577   0.148
Cl9   5.098   0.824   0.164
C10   2.748   2.024   -0.483
C11   1.413   1.911   -0.353
C12   -3.532  -2.058  0.425
Cl13  -4.274  -1.738  -1.221
H14   -2.897  0.629   -0.389
H15   -1.075  1.735   -0.657
H16   0.729   -1.363  0.510
H17   3.220   -1.371  0.548
H18   3.313   2.885   -0.588
H19   0.860   2.956   -0.865
H20   -3.335  -2.883  0.674
H21   -4.115  -1.312  1.072